Computed enthalpies of isomers (gas phase, 298.15 K)

C13H18S (±0.2 kcal/mol):

{"isomer": "CC(C)(C)c1cccc(/C=C\\CS)c1", "delta_h_relative_to_the_lowest_isomer_listed_kcal_per_mol": 1.5}
{"isomer": "CC(C)(C)c1cccc(/C=C/CS)c1", "delta_h_relative_to_the_lowest_isomer_listed_kcal_per_mol": 0.0}

C10H8N8O2 (±0.9 kcal/mol):

{"isomer": "COCc1nc(C(=O)n2cnnn2)c2ccnnc2n1", "delta_h_relative_to_the_lowest_isomer_listed_kcal_per_mol": 16.9}
{"isomer": "Cc1c(NC(=O)c2nnn[nH]2)ccnc1/C(C#N)=N/O", "delta_h_relative_to_the_lowest_isomer_listed_kcal_per_mol": 0.0}

C12H20 (±0.2 kcal/mol):

{"isomer": "C#C[C@H]1CCCC[C@H](CC)CC1", "delta_h_relative_to_the_lowest_isomer_listed_kcal_per_mol": 0.0}
{"isomer": "C#C[C@H]1CCCC[C@@H](CC)CC1", "delta_h_relative_to_the_lowest_isomer_listed_kcal_per_mol": 0.0}